# Calculated bond strengths (gas phase, 298.15 K, ±1.9 kJ/mol)

## CSCC#COC(F)(F)F

bond	radicals formed	bond dissociation enthalpy (kJ/mol)
C-S	C[S] + [CH2]C#COC(F)(F)F	257.6
C-O	CSCC#C[O] + F[C](F)F	261.5
C-S	[CH3] + FC(F)(F)OC#CC[S]	315.5
C-H	CS[CH]C#COC(F)(F)F + [H]	345.6
C-H	[CH2]SCC#COC(F)(F)F + [H]	396.5
C-C	[CH2]SC + [C]#COC(F)(F)F	475.2
C-O	[C]#CCSC + [O]C(F)(F)F	492.2
C-F	CSCC#CO[C](F)F + [F]	535.1

## CSCC#C[SiH3]

bond	radicals formed	bond dissociation enthalpy (kJ/mol)
C-S	C[S] + [CH2]C#C[SiH3]	251.5
C-S	[CH3] + [SiH3]C#CC[S]	315.5
C-H	CS[CH]C#C[SiH3] + [H]	346.4
Si-H	CSCC#C[SiH2] + [H]	380.0
C-H	[CH2]SCC#C[SiH3] + [H]	396.4
C-C	[CH2]SC + [C]#C[SiH3]	483.1
C-Si	[C]#CCSC + [SiH3]	534.2